# Computed reaction energies (isolated molecules, 298.15 K, ±0.8 kcal/mol)

reaction: reaction enthalpy (kcal/mol)
- CC(C)c1nc(S(C)(=O)=O)co1 + ClCl ⇌ CC(C)c1nc(S(C)(=O)=O)c(Cl)o1 + Cl: -23.1